**Tautomers, computed (gas phase, 298.15 K, machine-learned potential, ±0.4 kcal/mol)**

| tautomer A | tautomer B | ΔH (A to B) (kcal/mol) | ΔG (A to B) (kcal/mol) |
| --- | --- | --- | --- |
| Nc1coc(CCO)n1 | N=C1COC(=CCO)N1 | 14.5 | 14.2 |
| Nc1coc(CCO)n1 | NC1=NC(=CCO)OC1 | 10.7 | 10.1 |
| Nc1coc(CCO)n1 | N=C1COC(CCO)=N1 | 2.0 | 2.1 |
| Nc1coc(CCO)n1 | NC1=COC(=CCO)N1 | 28.2 | 27.3 |
| Nc1n[nH]nc1N | Nc1nn[nH]c1N | 6.5 | 6.2 |
| Nc1n[nH]nc1N | N=c1[nH][nH][nH]c1=N | 35.9 | 36.0 |
| Nc1n[nH]nc1N | N=c1[nH][nH]nc1N | 19.4 | 19.9 |
| Nc1ncc(F)s1 | N=c1[nH]cc(F)s1 | 8.9 | 8.4 |
| Nc1nccc(NO)n1 | N=c1nccc(NO)[nH]1 | 21.0 | 20.8 |
| Nc1nccc(NO)n1 | N=c1nc(NO)cc[nH]1 | 14.2 | 14.4 |
| Nc1nccc(NO)n1 | Nc1nc(=NO)cc[nH]1 | 9.3 | 9.3 |
| Nc1nccc(NO)n1 | N=c1[nH]ccc(=NO)[nH]1 | 8.2 | 7.9 |